# Bonds broken and formed (calculated, gas phase, 298.15 K, bond dissociation enthalpies in kJ/mol, ±2 kJ/mol)

CCC1COC(Br)C1 + bromine (BrBr) -> hydrogen bromide (Br) + BrCCC1COC(Br)C1
Broken: H-C in CCC1COC(Br)C1 426.0, Br-Br in bromine (BrBr) 192.5
Formed: H-Br in hydrogen bromide (Br) 364.7, C-Br in BrCCC1COC(Br)C1 297.2
ΔH = 618.5 - 661.9 = -43.4 kJ/mol

CCC1COC(C(=O)OC)C1 + hydrogen peroxide (OO) -> COC(=O)O + CCC1COC(O)C1
Broken: C-C in CCC1COC(C(=O)OC)C1 362.7, O-O in hydrogen peroxide (OO) 209.5
Formed: C-O in COC(=O)O 468.3, C-O in CCC1COC(O)C1 412.8
ΔH = 572.2 - 881.1 = -308.9 kJ/mol

CCC1COC(C(C)(C)C)C1 + ammonia (N) -> CCC1COC(N)C1 + isobutane (CC(C)C)
Broken: C-C in CCC1COC(C(C)(C)C)C1 346.5, N-H in ammonia (N) 448.6
Formed: C-N in CCC1COC(N)C1 366.5, C-H in isobutane (CC(C)C) 404.9
ΔH = 795.1 - 771.4 = 23.7 kJ/mol